**Computed enthalpies of homolysis (isolated molecules, 298.15 K, ±2 kJ/mol)**

COCC(=O)CC(=O)[Si](C)(C)C:

bond: radicals formed | enthalpy of homolysis (kJ/mol)
- C-C: [CH2]C(=O)COC + C[Si](C)(C)[C]=O | 286.8
- C-C: COC[C]=O + [CH2]C(=O)[Si](C)(C)C | 323.8
- C-Si: COCC(=O)C[C]=O + C[Si](C)C | 324.6
- C-O: C[O] + [CH2]C(=O)CC(=O)[Si](C)(C)C | 328.8
- C-C: [CH2]OC + C[Si](C)(C)C(=O)C[C]=O | 334.8
- C-O: [CH3] + C[Si](C)(C)C(=O)CC(=O)C[O] | 346.8
- C-H: CO[CH]C(=O)CC(=O)[Si](C)(C)C + [H] | 352.8
- C-Si: COCC(=O)CC(=O)[Si](C)C + [CH3] | 376.7
- C-H: COCC(=O)[CH]C(=O)[Si](C)(C)C + [H] | 382.7
- C-H: [CH2]OCC(=O)CC(=O)[Si](C)(C)C + [H] | 406.1
- C-H: [CH2][Si](C)(C)C(=O)CC(=O)COC + [H] | 423.0

CC(=O)OCC(C)CCc1ccccc1:

- C-C: [CH2]C(C)COC(C)=O + [CH2]c1ccccc1 | 324.5
- C-H: CC(=O)OCC(C)C[CH]c1ccccc1 + [H] | 363.8
- C-C: CC(=O)OC[CH]CCc1ccccc1 + [CH3] | 365.2
- C-C: [CH2]OC(C)=O + C[CH]CCc1ccccc1 | 370.1
- C-C: C[CH]COC(C)=O + [CH2]Cc1ccccc1 | 373.0
- C-O: CC([O])=O + [CH2]C(C)CCc1ccccc1 | 374.7
- C-C: [CH3] + CC(CCc1ccccc1)CO[C]=O | 393.0
- C-H: C[C](CCc1ccccc1)COC(C)=O + [H] | 404.7
- C-H: CC(=O)O[CH]C(C)CCc1ccccc1 + [H] | 407.9
- C-H: CC(=O)OCC(C)[CH]Cc1ccccc1 + [H] | 411.1
- C-H: [CH2]C(=O)OCC(C)CCc1ccccc1 + [H] | 412.4
- C-O: C[C]=O + CC(C[O])CCc1ccccc1 | 418.6
- C-H: [CH2]C(CCc1ccccc1)COC(C)=O + [H] | 423.9
- C-C: [CH2]CC(C)COC(C)=O + [c]1ccccc1 | 429.2
- C-H: CC(=O)OCC(C)CCc1c[c]ccc1 + [H] | 469.7
- C-H: CC(=O)OCC(C)CCc1[c]cccc1 + [H] | 470.1
- C-H: CC(=O)OCC(C)CCc1cc[c]cc1 + [H] | 471.6

CC(C)(C)CC(=O)CC=O:

- C-C: CC(C)(C)C[C]=O + [CH2]C=O | 310.4
- C-C: [CH2]C(=O)CC(C)(C)C + [CH]=O | 318.5
- C-C: C[C](C)C + [CH2]C(=O)CC=O | 336.2
- C-C: [CH2]C(C)(C)C + O=[C]CC=O | 353.2
- C-C: [CH3] + C[C](C)CC(=O)CC=O | 361.4
- C-H: CC(C)(C)CC(=O)C[C]=O + [H] | 372.9
- C-H: CC(C)(C)CC(=O)[CH]C=O + [H] | 374.5
- C-H: CC(C)(C)[CH]C(=O)CC=O + [H] | 384.4
- C-H: [CH2]C(C)(C)CC(=O)CC=O + [H] | 428.2

C#CCNc1cccc(C=O)c1:

- C-N: C#C[CH2] + [NH]c1cccc(C=O)c1 | 256.9
- C-H: C#C[CH]Nc1cccc(C=O)c1 + [H] | 338.5
- N-H: C#CC[N]c1cccc(C=O)c1 + [H] | 377.8
- C-H: C#CCNc1cccc([C]=O)c1 + [H] | 381.0
- C-C: C#CCNc1c[c]ccc1 + [CH]=O | 416.5
- C-N: C#CC[NH] + O=Cc1c[c]ccc1 | 425.3
- C-H: C#CCNc1[c]ccc(C=O)c1 + [H] | 471.7
- C-H: C#CCNc1c[c]cc(C=O)c1 + [H] | 472.2
- C-H: C#CCNc1[c]c(C=O)ccc1 + [H] | 476.2
- C-C: [C]#C + [CH2]Nc1cccc(C=O)c1 | 478.2
- C-H: C#CCNc1cc[c]c(C=O)c1 + [H] | 478.8
- C-H: [C]#CCNc1cccc(C=O)c1 + [H] | 556.5

CC(=O)OCC(=O)c1cccc(S(C)(=O)=O)c1:

- C-S: CC(=O)OCC(=O)c1cccc([S](=O)=O)c1 + [CH3] | 302.5
- C-O: CC([O])=O + [CH2]C(=O)c1cccc(S(C)(=O)=O)c1 | 339.4
- C-S: CC(=O)OCC(=O)c1c[c]ccc1 + C[S](=O)=O | 345.8
- C-C: [CH2]OC(C)=O + CS(=O)(=O)c1cccc([C]=O)c1 | 347.3
- C-H: CC(=O)O[CH]C(=O)c1cccc(S(C)(=O)=O)c1 + [H] | 377.9
- C-C: [CH3] + CS(=O)(=O)c1cccc(C(=O)CO[C]=O)c1 | 404.1
- C-C: CC(=O)OC[C]=O + CS(=O)(=O)c1c[c]ccc1 | 412.2
- C-H: [CH2]C(=O)OCC(=O)c1cccc(S(C)(=O)=O)c1 + [H] | 415.0
- C-O: C[C]=O + CS(=O)(=O)c1cccc(C(=O)C[O])c1 | 421.0
- C-H: [CH2]S(=O)(=O)c1cccc(C(=O)COC(C)=O)c1 + [H] | 436.8
- C-H: CC(=O)OCC(=O)c1[c]ccc(S(C)(=O)=O)c1 + [H] | 471.4
- C-H: CC(=O)OCC(=O)c1[c]c(S(C)(=O)=O)ccc1 + [H] | 471.5
- C-H: CC(=O)OCC(=O)c1c[c]cc(S(C)(=O)=O)c1 + [H] | 474.5
- C-H: CC(=O)OCC(=O)c1cc[c]c(S(C)(=O)=O)c1 + [H] | 479.6

CC(=O)Nc1ccncc1CN:

- C-N: [CH2]c1cnccc1NC(C)=O + [NH2] | 326.0
- C-H: CC(=O)Nc1ccncc1[CH]N + [H] | 361.4
- C-C: [CH3] + NCc1cnccc1N[C]=O | 370.0
- C-N: C[C]=O + [NH]c1ccncc1CN | 372.2
- C-H: [CH2]C(=O)Nc1ccncc1CN + [H] | 409.4
- C-C: CC(=O)Nc1[c]cncc1 + [CH2]N | 419.6
- N-H: CC(=O)Nc1ccncc1C[NH] + [H] | 428.8
- N-H: CC(=O)[N]c1ccncc1CN + [H] | 430.8
- C-H: CC(=O)Nc1ccn[c]c1CN + [H] | 447.1
- C-H: CC(=O)Nc1c[c]ncc1CN + [H] | 450.5
- C-H: CC(=O)Nc1[c]cncc1CN + [H] | 476.2
- C-N: CC([NH])=O + NCc1[c]ccnc1 | 478.6